Calculated bonds broken and formed (gas phase, 298.15 K, bond dissociation enthalpies in kcal/mol, ±0.5 kcal/mol)

CNC1CCCC1C#N + methane (C) → CN(C)C1CCCC1C#N + hydrogen ([H][H]): ΔH 17.2 kcal/mol
  broken: N-H in CNC1CCCC1C#N 94.5, C-H in methane (C) 104.7
  formed: N-C in CN(C)C1CCCC1C#N 77.9, H-H in hydrogen ([H][H]) 104.1

CC(O)(O)C1CO1 + water (O) → hydrogen peroxide (OO) + CC(O)C1CO1: ΔH 73.9 kcal/mol
  broken: O-C in CC(O)(O)C1CO1 97.4, O-H in water (O) 118.6
  formed: O-O in hydrogen peroxide (OO) 50.1, C-H in CC(O)C1CO1 92.0

COC=CC(F)F + hydrogen ([H][H]) → methyl vinyl ether (C=COC) + FCF: ΔH -3.1 kcal/mol
  broken: C-C in COC=CC(F)F 107.3, H-H in hydrogen ([H][H]) 104.1
  formed: C-H in methyl vinyl ether (C=COC) 112.9, C-H in FCF 101.6

CCCP + hydrogen fluoride (F) → CCCPF + hydrogen ([H][H]): ΔH -2.9 kcal/mol
  broken: P-H in CCCP 81.8, F-H in hydrogen fluoride (F) 136.3
  formed: P-F in CCCPF 116.9, H-H in hydrogen ([H][H]) 104.1

difluoromethylcyclopentane (FC(F)C1CCCC1) + chlorine (ClCl) → FC(F)C1CCCC1Cl + hydrogen chloride (Cl): ΔH -31.2 kcal/mol
  broken: C-H in difluoromethylcyclopentane (FC(F)C1CCCC1) 96.5, Cl-Cl in chlorine (ClCl) 57.8
  formed: C-Cl in FC(F)C1CCCC1Cl 82.5, H-Cl in hydrogen chloride (Cl) 103.0

FC1CC(S)CO1 + chloromethane (CCl) → methane (C) + FC1OCC(S)C1Cl: ΔH -4.4 kcal/mol
  broken: H-C in FC1CC(S)CO1 99.2, C-Cl in chloromethane (CCl) 83.6
  formed: H-C in methane (C) 104.7, C-Cl in FC1OCC(S)C1Cl 82.5